Computed bond dissociation enthalpies (gas phase, 298.15 K, ±0.6 kcal/mol):

COCCc1cccc(SC)c1

bond: radicals formed, bond dissociation enthalpy (kcal/mol)
C-O: [CH3] + CSc1cccc(CC[O])c1, 83.8
C-O: C[O] + [CH2]Cc1cccc(SC)c1, 86.4
C-C: [CH2]OC + [CH2]c1cccc(SC)c1, 74.8
C-C: [CH2]COC + CSc1c[c]ccc1, 103.6
C-S: COCCc1c[c]ccc1 + C[S], 86.4
C-S: COCCc1cccc([S])c1 + [CH3], 67.0
C-H: [CH2]OCCc1cccc(SC)c1 + [H], 96.3
C-H: CO[CH]Cc1cccc(SC)c1 + [H], 95.0
C-H: COC[CH]c1cccc(SC)c1 + [H], 89.5
C-H: COCCc1[c]ccc(SC)c1 + [H], 113.1
C-H: COCCc1c[c]cc(SC)c1 + [H], 112.4
C-H: COCCc1cc[c]c(SC)c1 + [H], 112.6
C-H: [CH2]Sc1cccc(CCOC)c1 + [H], 93.8
C-H: COCCc1[c]c(SC)ccc1 + [H], 112.5

COc1cccc(CCBr)c1

C-O: [CH3] + [O]c1cccc(CCBr)c1, 65.5
C-O: C[O] + BrCCc1c[c]ccc1, 101.9
C-C: COc1c[c]ccc1 + [CH2]CBr, 100.8
C-C: [CH2]c1cccc(OC)c1 + [CH2]Br, 77.9
C-Br: [CH2]Cc1cccc(OC)c1 + [Br], 71.8
C-H: [CH2]Oc1cccc(CCBr)c1 + [H], 97.7
C-H: COc1[c]ccc(CCBr)c1 + [H], 112.9
C-H: COc1c[c]cc(CCBr)c1 + [H], 112.5
C-H: COc1cc[c]c(CCBr)c1 + [H], 113.7
C-H: COc1cccc([CH]CBr)c1 + [H], 86.9
C-H: COc1cccc(C[CH]Br)c1 + [H], 99.2
C-H: COc1[c]c(CCBr)ccc1 + [H], 112.7

COc1cccc(CCC(C)(C)C)c1

C-O: [CH3] + CC(C)(C)CCc1cccc([O])c1, 64.6
C-O: C[O] + CC(C)(C)CCc1c[c]ccc1, 101.6
C-C: COc1c[c]ccc1 + [CH2]CC(C)(C)C, 102.1
C-C: [CH2]c1cccc(OC)c1 + [CH2]C(C)(C)C, 77.0
C-C: [CH2]Cc1cccc(OC)c1 + C[C](C)C, 86.4
C-C: COc1cccc(CC[C](C)C)c1 + [CH3], 86.1
C-H: [CH2]Oc1cccc(CCC(C)(C)C)c1 + [H], 97.5
C-H: COc1[c]ccc(CCC(C)(C)C)c1 + [H], 112.8
C-H: COc1c[c]cc(CCC(C)(C)C)c1 + [H], 112.2
C-H: COc1cc[c]c(CCC(C)(C)C)c1 + [H], 113.5
C-H: COc1cccc([CH]CC(C)(C)C)c1 + [H], 87.2
C-H: COc1cccc(C[CH]C(C)(C)C)c1 + [H], 99.7
C-H: [CH2]C(C)(C)CCc1cccc(OC)c1 + [H], 102.0
C-H: COc1[c]c(CCC(C)(C)C)ccc1 + [H], 112.4

COc1cccc(CCC(C)C)c1

C-O: [CH3] + CC(C)CCc1cccc([O])c1, 64.6
C-O: C[O] + CC(C)CCc1c[c]ccc1, 101.7
C-C: COc1c[c]ccc1 + [CH2]CC(C)C, 102.8
C-C: [CH2]c1cccc(OC)c1 + [CH2]C(C)C, 77.2
C-C: [CH2]Cc1cccc(OC)c1 + C[CH]C, 88.0
C-C: C[CH]CCc1cccc(OC)c1 + [CH3], 88.3
C-H: [CH2]Oc1cccc(CCC(C)C)c1 + [H], 97.4
C-H: COc1[c]ccc(CCC(C)C)c1 + [H], 112.9
C-H: COc1c[c]cc(CCC(C)C)c1 + [H], 112.2
C-H: COc1cc[c]c(CCC(C)C)c1 + [H], 113.4
C-H: COc1cccc([CH]CC(C)C)c1 + [H], 87.3
C-H: COc1cccc(C[CH]C(C)C)c1 + [H], 99.3
C-H: COc1cccc(CC[C](C)C)c1 + [H], 96.2
C-H: [CH2]C(C)CCc1cccc(OC)c1 + [H], 101.6
C-H: COc1[c]c(CCC(C)C)ccc1 + [H], 112.3

COc1cccc(CCC2CC2)c1

C-O: [CH3] + [O]c1cccc(CCC2CC2)c1, 64.6
C-O: C[O] + [c]1cccc(CCC2CC2)c1, 101.6
C-C: COc1c[c]ccc1 + [CH2]CC1CC1, 102.9
C-C: [CH2]c1cccc(OC)c1 + [CH2]C1CC1, 74.7
C-C: [CH2]Cc1cccc(OC)c1 + [CH]1CC1, 99.0
C-H: [CH2]Oc1cccc(CCC2CC2)c1 + [H], 97.4
C-H: COc1[c]ccc(CCC2CC2)c1 + [H], 112.8
C-H: COc1c[c]cc(CCC2CC2)c1 + [H], 112.2
C-H: COc1cc[c]c(CCC2CC2)c1 + [H], 113.4
C-H: COc1cccc([CH]CC2CC2)c1 + [H], 88.3
C-H: COc1cccc(C[CH]C2CC2)c1 + [H], 97.4
C-H: COc1cccc(CC[C]2CC2)c1 + [H], 106.2
C-H: COc1cccc(CCC2[CH]C2)c1 + [H], 108.8
C-H: COc1[c]c(CCC2CC2)ccc1 + [H], 112.5

COc1cccc(CCCl)c1

C-O: [CH3] + [O]c1cccc(CCCl)c1, 65.5
C-O: C[O] + ClCCc1c[c]ccc1, 101.9
C-C: COc1c[c]ccc1 + [CH2]CCl, 102.6
C-C: [CH2]c1cccc(OC)c1 + [CH2]Cl, 76.7
C-Cl: [CH2]Cc1cccc(OC)c1 + [Cl], 85.4
C-H: [CH2]Oc1cccc(CCCl)c1 + [H], 97.7
C-H: COc1[c]ccc(CCCl)c1 + [H], 112.9
C-H: COc1c[c]cc(CCCl)c1 + [H], 112.5
C-H: COc1cc[c]c(CCCl)c1 + [H], 113.7
C-H: COc1cccc([CH]CCl)c1 + [H], 87.9
C-H: COc1cccc(C[CH]Cl)c1 + [H], 98.1
C-H: COc1[c]c(CCCl)ccc1 + [H], 112.7